Geometry, computed (gas phase, Å, at the energy minimum)

31
C9H19O2P
H -0.0520 -0.3996 -2.7270
H 2.3328 -0.7711 -2.4637
H 3.3062 -0.2521 3.0540
H -3.5744 1.5697 -1.3196
C -1.6050 0.2239 1.1677
H -2.3865 -0.2376 1.7704
C -2.1968 1.3396 0.3092
C -2.8275 0.8444 -0.9931
H 2.7114 -1.9162 1.4276
H 1.0124 -1.7409 1.9024
C 1.7897 -1.3516 1.2357
H -1.3046 -1.4232 -2.0393
H -2.3392 0.5166 -3.0626
C -0.1217 -0.4585 -0.5765
H 2.5217 1.3383 2.9188
C -0.8045 -0.4578 -1.9355
H -1.4300 2.0792 0.0684
P 1.2567 -1.7015 -0.4909
H -1.2651 1.6202 -2.2305
C -1.8088 0.6768 -2.1216
C 2.3748 0.2673 2.8085
C 2.5579 -0.7712 -1.3983
H -2.9393 1.8587 0.9188
O -1.0588 -0.8499 0.4213
H 2.6494 0.2535 -1.0417
H 1.5962 -0.0656 3.5020
H -0.8449 0.6320 1.8434
H 3.5116 -1.2803 -1.2625
O 1.9980 0.0276 1.4709
H -3.3537 -0.0968 -0.8179
H 0.2939 0.5261 -0.3386

Structure: COC[P@](C)[C@H]1CCCCCO1